# Calculated effects of one substituent (gas phase, 298.15 K, ±2 kJ/mol)

## Bond dissociation enthalpy

substituent,molecule,product,bond dissociation enthalpy (kJ/mol)
methylthio,CSc1cc(C(C)=O)no1,CSc1[c]c(C(C)=O)no1 + [H],514
4-nitrophenyl,CC(=O)c1cc(-c2ccc([N+](=O)[O-])cc2)on1,CC(=O)c1[c]c(-c2ccc([N+](=O)[O-])cc2)on1 + [H],513
H,CC(=O)c1ccon1,CC(=O)c1[c]con1 + [H],515
nitro,CC(=O)c1cc([N+](=O)[O-])on1,CC(=O)c1[c]c([N+](=O)[O-])on1 + [H],522
trimethylsilyl,CC(=O)c1cc([Si](C)(C)C)on1,CC(=O)c1[c]c([Si](C)(C)C)on1 + [H],511
trifluoromethyl,CC(=O)c1cc(C(F)(F)F)on1,CC(=O)c1[c]c(C(F)(F)F)on1 + [H],519
2-oxopropyl,CC(=O)Cc1cc(C(C)=O)no1,CC(=O)Cc1[c]c(C(C)=O)no1 + [H],514
formyl,CC(=O)c1cc(C=O)on1,CC(=O)c1[c]c(C=O)on1 + [H],519
hydroxy,CC(=O)c1cc(O)on1,CC(=O)c1[c]c(O)on1 + [H],520
acetamido,CC(=O)Nc1cc(C(C)=O)no1,CC(=O)Nc1[c]c(C(C)=O)no1 + [H],519
benzyl,CC(=O)c1cc(Cc2ccccc2)on1,CC(=O)c1[c]c(Cc2ccccc2)on1 + [H],515
tert-butyl,CC(=O)c1cc(C(C)(C)C)on1,CC(=O)c1[c]c(C(C)(C)C)on1 + [H],512

substituent,molecule,product,bond dissociation enthalpy (kJ/mol)
acetyl,CC(=O)c1ccc2ccc(C#N)cc2n1,CC(=O)c1ccc2c[c]c(C#N)cc2n1 + [H],481
mercapto,N#Cc1ccc2ccc(S)nc2c1,N#Cc1[c]cc2ccc(S)nc2c1 + [H],482
ethyl,CCc1ccc2ccc(C#N)cc2n1,CCc1ccc2c[c]c(C#N)cc2n1 + [H],481
tert-butyl,CC(C)(C)c1ccc2ccc(C#N)cc2n1,CC(C)(C)c1ccc2c[c]c(C#N)cc2n1 + [H],481
methoxy,COc1ccc2ccc(C#N)cc2n1,COc1ccc2c[c]c(C#N)cc2n1 + [H],482
carboxy,N#Cc1ccc2ccc(C(=O)O)nc2c1,N#Cc1[c]cc2ccc(C(=O)O)nc2c1 + [H],482
hydroxymethyl,N#Cc1ccc2ccc(CO)nc2c1,N#Cc1[c]cc2ccc(CO)nc2c1 + [H],481
methyl,Cc1ccc2ccc(C#N)cc2n1,Cc1ccc2c[c]c(C#N)cc2n1 + [H],481
formyl,N#Cc1ccc2ccc(C=O)nc2c1,N#Cc1[c]cc2ccc(C=O)nc2c1 + [H],481
acetoxy,CC(=O)Oc1ccc2ccc(C#N)cc2n1,CC(=O)Oc1ccc2c[c]c(C#N)cc2n1 + [H],481
methylsulfonyl,CS(=O)(=O)c1ccc2ccc(C#N)cc2n1,CS(=O)(=O)c1ccc2c[c]c(C#N)cc2n1 + [H],482
dimethylamino,CN(C)c1ccc2ccc(C#N)cc2n1,CN(C)c1ccc2c[c]c(C#N)cc2n1 + [H],481

## Proton affinity

substituent,molecule,product,proton affinity (kJ/mol)
propargyl,C#CCCOC(=N)CC(C)C,C#CCC[OH+]C(=N)CC(C)C,795
H,COC(=N)CC(C)C,C[OH+]C(=N)CC(C)C,781
4-nitrophenyl,CC(C)CC(=N)OCc1ccc([N+](=O)[O-])cc1,CC(C)CC(=N)[OH+]Cc1ccc([N+](=O)[O-])cc1,779
methyl,CCOC(=N)CC(C)C,CC[OH+]C(=N)CC(C)C,794
4-methylphenyl,Cc1ccc(COC(=N)CC(C)C)cc1,Cc1ccc(C[OH+]C(=N)CC(C)C)cc1,818
vinyl,C=CCOC(=N)CC(C)C,C=CC[OH+]C(=N)CC(C)C,799
isopropenyl,C=C(C)COC(=N)CC(C)C,C=C(C)C[OH+]C(=N)CC(C)C,802